## Isomers of C7H10O5, calculated (isolated molecules, 298.15 K, ±0.5 kcal/mol)

| isomer | enthalpy above the lowest of these (kcal/mol) |
| --- | --- |
| CC(=O)COC(=O)[C@@H](O)C(C)=O | 16.4 |
| COC(=O)CO/C=C\OC(C)=O | 35.6 |
| CO[C@@H]1C[C@@H](OC(C)=O)C(=O)O1 | 11.5 |
| COCC(=O)C(=O)CCC(=O)O | 25.4 |
| COC(=O)[C@@H]1C[C@@H](OC)C(=O)O1 | 23.4 |
| O=C(OC[C@@H]1CO1)OC[C@@H]1CO1 | 73.0 |
| C=CCOC(=O)OCOC(C)=O | 19.7 |
| COC(=O)[C@@H]1C[C@H](C(=O)O)CO1 | 9.1 |
| O=C(CCO)OC(=O)C[C@@H]1CO1 | 39.8 |
| CC(=O)O[C@@H](CC=O)CC(=O)O | 0.0 |
| CC(=O)O[C@@H]1C[C@H](CO)OC1=O | 6.9 |
| O=C(O)CC(=O)CCC(=O)CO | 7.4 |